Calculated bonds broken and formed (gas phase, 298.15 K, bond dissociation enthalpies in kJ/mol, ±2 kJ/mol)

CC(=O)CC(N)CNC(C)=O + C → CNC(C)=O + CC(=O)CC(C)N; broken N-C in CC(=O)CC(N)CNC(C)=O 410, C-H in C 438; formed N-C in CNC(C)=O 394, C-H in CC(=O)CC(C)N 428; ΔH 848 - 822 = 26 kJ/mol

CC(=O)CC(N)C[N+](=O)[O-] + ClCl → NC(Cl)C[N+](=O)[O-] + CC(=O)CCl; broken C-C in CC(=O)CC(N)C[N+](=O)[O-] 318, Cl-Cl in ClCl 242; formed C-Cl in NC(Cl)C[N+](=O)[O-] 322, C-Cl in CC(=O)CCl 319; ΔH 560 - 641 = -81 kJ/mol

CC(=O)NCC(N)CCl + C → CC(=O)NCC(C)N + CCl; broken C-C in CC(=O)NCC(N)CCl 343, C-H in C 438; formed C-C in CC(=O)NCC(C)N 346, C-H in CCl 415; ΔH 781 - 761 = 20 kJ/mol

CC(=O)NCC(N)CN(C)C + [H][H] → CC=O + CN(C)CC(N)CN; broken C-N in CC(=O)NCC(N)CN(C)C 406, H-H in [H][H] 435; formed C-H in CC=O 373, N-H in CN(C)CC(N)CN 417; ΔH 841 - 790 = 51 kJ/mol

CC(=O)NCC(N)COC(C)=O + C → COC(C)=O + CC(=O)NCC(C)N; broken O-C in CC(=O)NCC(N)COC(C)=O 378, C-H in C 438; formed O-C in COC(C)=O 365, C-H in CC(=O)NCC(C)N 427; ΔH 816 - 792 = 24 kJ/mol

CC(=O)NCC(N)CS + C → CC(=O)NCC(C)N + CS; broken C-C in CC(=O)NCC(N)CS 324, C-H in C 438; formed C-C in CC(=O)NCC(C)N 346, C-H in CS 397; ΔH 762 - 743 = 19 kJ/mol

CC(=O)OCC(N)CC#N + O → NO + CC(=O)OCCCC#N; broken N-C in CC(=O)OCC(N)CC#N 371, O-H in O 496; formed N-O in NO 266, C-H in CC(=O)OCCCC#N 425; ΔH 867 - 691 = 176 kJ/mol